**Geometry and vibrations of C[C@H](c1ccncc1N)[C@]1(Cc2ccn[nH]2)c2oncc2C[C@@H]1Br, C17H18BrN5O, calculated (isolated molecules, Å, at the energy minimum)**

Harmonic vibrations (cm^-1): 25, 35, 51, 54, 66, 74, 88, 106, 118, 162, 170, 177, 214, 238, 251, 258, 268, 271, 295, 307, 320, 326, 379, 433, 486, 488, 494, 553, 567, 586, 605, 621, 631, 639, 674, 681, 684, 703, 731, 747, 762, 788, 795, 805, 844, 851, 862, 868, 892, 900, 924, 935, 943, 969, 972, 979, 1022, 1031, 1039, 1050, 1059, 1061, 1089, 1090, 1100, 1129, 1134, 1172, 1197, 1198, 1216, 1228, 1237, 1241, 1250, 1273, 1295, 1305, 1308, 1314, 1344, 1352, 1360, 1368, 1383, 1393, 1415, 1417, 1455, 1457, 1478, 1496, 1500, 1503, 1510, 1520, 1535, 1612, 1613, 1640, 1662, 1670, 3047, 3057, 3070, 3075, 3106, 3109, 3122, 3123, 3134, 3139, 3184, 3207, 3250, 3251, 3266, 3552, 3643, 3649
Zero-point energy: 881.4 kJ/mol
Entropy at 298.15 K (vibrations below 60 cm^-1 counted as 60): 633.3 J/(mol K)
Rotational constants (GHz): 0.234, 0.184, 0.156

42
C[C@H](c1ccncc1N)[C@]1(Cc2ccn[nH]2)c2oncc2C[C@@H]1Br
H 0.430 -2.015 0.869
C 1.631 -0.724 2.046
C 1.815 -1.060 -0.434
C -0.344 -0.085 0.513
H 1.138 -3.947 -1.875
N 0.612 3.480 0.496
H 2.696 -2.867 -3.158
H -0.499 0.623 3.518
C -0.001 1.362 0.677
C -2.186 0.423 -1.185
H -2.050 1.364 3.126
H -5.234 1.476 -1.702
C -1.421 -0.121 1.658
N -3.321 2.292 -1.748
C 1.802 -2.113 -1.359
C 0.874 -1.026 0.752
C -3.528 0.102 -1.210
H -2.374 0.113 1.191
N 3.565 -1.078 -2.646
H 4.296 0.711 -1.933
C -4.182 1.298 -1.566
H 2.485 -1.394 2.132
C -0.986 -0.399 -0.856
H 0.994 -0.880 2.914
C 2.743 -0.044 -0.653
H 0.667 -3.485 -0.360
C 3.583 -0.083 -1.755
H 2.810 0.793 0.027
O 0.607 2.220 -0.148
H -0.225 -0.268 -1.626
Br -1.728 -1.865 2.456
C 0.013 3.300 1.650
N 0.881 -3.166 -1.291
N -2.119 1.737 -1.512
C -0.404 1.955 1.818
H -1.269 -1.451 -0.875
H -3.960 -0.863 -1.009
C -1.124 0.983 2.702
H -0.092 4.155 2.299
C 2.697 -2.060 -2.433
H -1.294 2.307 -1.582
H 2.004 0.299 2.070